# Enthalpies of isomers, calculated (isolated molecules, 298.15 K)

## C11H17N3O (±0.7 kcal/mol)

| isomer | enthalpy above the lowest of these (kcal/mol) |
| --- | --- |
| O=C(N[C@@H]1CCCCCN1)c1cc[nH]c1 | 0.0 |
| CC(=O)NCNc1cccc(N(C)C)c1 | 2.2 |
| CC(=O)Nc1cccc(NCN(C)C)c1 | 3.9 |
| CC(C)(C)CCc1ccnnc1C(N)=O | 5.1 |
| c1ncc(CC[C@@H]2CCCNCO2)cn1 | 19.8 |
| c1cnc(OC[C@@H]2CCCCCN2)cn1 | 21.0 |
| CC(=O)N[C@@H]1C[C@@H](C#N)[C@H]2C[C@]21N(C)C | 22.7 |
| CN[C@@]12COCC[C@H]1NCc1[nH]ccc12 | 22.9 |
| O[C@@H]1CCC[C@@H]1CCCc1cnncn1 | 29.8 |
| CC(C)(C)O/N=C/c1cc(CN)ccn1 | 39.4 |
| C#C[C@@]1(NC(C)=O)CN[C@@H]2CCN[C@@H]2C1 | 41.4 |
| O[C@@H](c1ccnnn1)C1CCCCCC1 | 49.8 |

## C9H8N2O2S (±0.2 kcal/mol)

| isomer | enthalpy above the lowest of these (kcal/mol) |
| --- | --- |
| C#Cc1cc(NO/C=N\O)ccc1S | 0.0 |
| C#Cc1cc(NO/C=N/O)ccc1S | 0.8 |

## C15H17F3N2O2 (±0.3 kcal/mol)

| isomer | enthalpy above the lowest of these (kcal/mol) |
| --- | --- |
| NCc1ccc(C(F)(F)F)c(C(=O)O[C@@H]2[C@H]3CCCN[C@H]32)c1 | 0.0 |
| NCc1ccc(C(F)(F)F)c(C(=O)O[C@@H]2[C@@H]3CCCN[C@@H]32)c1 | 1.3 |